Calculated conformers (isolated molecules, atoms numbered as in the SMILES, hydrogens last, ±0.004 eV)

c1ccc([C@H]2CCC[C@@H]2c2ccccc2)cc1

conformer	shape	energy above the lowest (eV)
1	C3-C4-C5-C6 -52°; C8-C9-C10-C11 132°	0.000
2	C3-C4-C5-C6 136°; C8-C9-C10-C11 -52°	0.000
3	C3-C4-C5-C6 125°; C8-C9-C10-C11 -55°	0.001
4	C3-C4-C5-C6 133°; C8-C9-C10-C11 -51°	0.001
5	C3-C4-C5-C6 139°; C8-C9-C10-C11 -50°	0.004

C=C/C=C\[C@H](OC=C)C1CCC1

conformer	shape	energy above the lowest (eV)
1	C1-C2-C3-C4 179°; C3-C4-C5-O6 -141°; C4-C5-O6-C7 76°; C5-O6-C7-C8 -2°; C4-C5-C9-C10 71°	0.000
2	C1-C2-C3-C4 -179°; C3-C4-C5-O6 27°; C4-C5-O6-C7 74°; C5-O6-C7-C8 -5°; C4-C5-C9-C10 180°	0.012
3	C1-C2-C3-C4 -179°; C3-C4-C5-O6 -128°; C4-C5-O6-C7 69°; C5-O6-C7-C8 178°; C4-C5-C9-C10 172°	0.015
4	C1-C2-C3-C4 -179°; C3-C4-C5-O6 -129°; C4-C5-O6-C7 70°; C5-O6-C7-C8 177°; C4-C5-C9-C10 -172°	0.020
5	C1-C2-C3-C4 178°; C3-C4-C5-O6 27°; C4-C5-O6-C7 70°; C5-O6-C7-C8 -171°; C4-C5-C9-C10 71°	0.044

CN(CC(N)=O)c1cc(C(=O)O)n[nH]1

conformer	shape	energy above the lowest (eV)
1	C1-N2-C3-C4 -136°; N2-C3-C4-N5 113°; C3-C4-N5-H20 -178°; C1-N2-C7-C8 4°; C8-C9-C10-O11 0°; hydrogen bond O12-H···N13 2.08 Å; hydrogen bond N14-H···O6 1.89 Å	0.000
2	C1-N2-C3-C4 -152°; N2-C3-C4-N5 44°; C3-C4-N5-H20 -16°; C1-N2-C7-C8 27°; C8-C9-C10-O11 -1°; hydrogen bond O12-H···N13 2.10 Å	0.013
3	C1-N2-C3-C4 -144°; N2-C3-C4-N5 9°; C3-C4-N5-H20 168°; C1-N2-C7-C8 1°; C8-C9-C10-O11 1°; hydrogen bond O12-H···N13 2.10 Å	0.021
4	C1-N2-C3-C4 151°; N2-C3-C4-N5 -40°; C3-C4-N5-H20 174°; C1-N2-C7-C8 -27°; C8-C9-C10-O11 0°	0.080

O=C(O)C(C(=O)O)C1CC1

conformer	shape	energy above the lowest (eV)
1	O1-C2-O3-H11 1°; O1-C2-C4-C5 -122°; C2-C4-C5-O6 -131°; C4-C5-O7-H13 178°; C2-C4-C8-C9 161°	0.000
2	O1-C2-O3-H11 175°; O1-C2-C4-C5 -157°; C2-C4-C5-O6 -29°; C4-C5-O7-H13 177°; C2-C4-C8-C9 39°; hydrogen bond O3-H···O6 1.76 Å	0.000
3	O1-C2-O3-H11 0°; O1-C2-C4-C5 37°; C2-C4-C5-O6 154°; C4-C5-O7-H13 8°; C2-C4-C8-C9 43°; hydrogen bond O7-H···O1 1.81 Å	0.026
4	O1-C2-O3-H11 0°; O1-C2-C4-C5 -4°; C2-C4-C5-O6 106°; C4-C5-O7-H13 179°; C2-C4-C8-C9 -91°	0.038
5	O1-C2-O3-H11 2°; O1-C2-C4-C5 -129°; C2-C4-C5-O6 48°; C4-C5-O7-H13 -179°; C2-C4-C8-C9 -153°	0.048